Computed bonds broken and formed (isolated molecules, 298.15 K, bond dissociation enthalpies in kJ/mol, machine-learned potential, ±2 kJ/mol)

FC(F)c1nccs1 + ClCl → Cl + FC(F)c1nc(Cl)cs1; broken H-C in FC(F)c1nccs1 482, Cl-Cl in ClCl 242; formed H-Cl in Cl 431, C-Cl in FC(F)c1nc(Cl)cs1 406; ΔH 724 - 837 = -113 kJ/mol

Nc1c[nH]c(Br)n1 + OO → NO + Oc1c[nH]c(Br)n1; broken N-C in Nc1c[nH]c(Br)n1 455, O-O in OO 210; formed N-O in NO 266, C-O in Oc1c[nH]c(Br)n1 491; ΔH 665 - 757 = -92 kJ/mol